Reaction enthalpies from bond strengths (computed, isolated molecules, 298.15 K, bond dissociation enthalpies in kJ/mol, from a machine-learned potential, ±2 kJ/mol)

NCC1CCC(C(N)=O)CC1 + water (O) -> hydroxylamine (NO) + NCC1CCC(C=O)CC1: ΔH 268.2 kJ/mol
  broken: N-C in NCC1CCC(C(N)=O)CC1 410.8, O-H in water (O) 496.4
  formed: N-O in hydroxylamine (NO) 265.9, C-H in NCC1CCC(C=O)CC1 373.1